**Vibrations (calculated, isolated molecules, harmonic)**

CO/C=C/[C@@H]1C[C@H]1N(C)C, C8H15NO:

Harmonic vibrations (cm^-1): 56, 64, 81, 137, 192, 222, 254, 267, 275, 287, 318, 356, 409, 428, 466, 506, 626, 786, 818, 878, 925, 954, 956, 976, 998, 1049, 1065, 1083, 1110, 1124, 1133, 1173, 1184, 1200, 1217, 1233, 1244, 1259, 1289, 1322, 1342, 1375, 1433, 1440, 1466, 1476, 1490, 1501, 1502, 1504, 1507, 1518, 1521, 1711, 2944, 2948, 3017, 3034, 3077, 3078, 3082, 3126, 3128, 3142, 3158, 3164, 3182, 3196, 3238
Zero-point energy: 581 kJ/mol
Entropy at 298.15 K (vibrations below 60 cm^-1 counted as 60): 440.2 J/(mol K)
Rotational constants (GHz): 3.227, 0.520, 0.489

CO/C=C\[C@@H]1C[C@H]1N(C)C, C8H15NO:

Harmonic vibrations (cm^-1): 15, 26, 76, 108, 155, 178, 198, 255, 264, 296, 331, 361, 378, 465, 485, 550, 689, 735, 797, 853, 915, 923, 951, 966, 1014, 1050, 1066, 1083, 1115, 1125, 1134, 1158, 1176, 1185, 1202, 1221, 1241, 1260, 1290, 1318, 1322, 1408, 1439, 1448, 1466, 1487, 1491, 1502, 1503, 1505, 1508, 1515, 1521, 1725, 2942, 2946, 3018, 3037, 3076, 3077, 3084, 3125, 3127, 3143, 3154, 3160, 3187, 3196, 3239
Zero-point energy: 580 kJ/mol
Entropy at 298.15 K (vibrations below 60 cm^-1 counted as 60): 447.8 J/(mol K)
Rotational constants (GHz): 2.816, 0.580, 0.516